## Bonds broken and formed, calculated (gas phase, 298.15 K, bond dissociation enthalpies in kJ/mol, machine-learned potential, ±1.9 kJ/mol)

[N-]=[N+]=CC(=O)CO + methane (C) -> CC(=O)CO + diazomethane (C=[N+]=[N-])
Broken: C-C in [N-]=[N+]=CC(=O)CO 377.5, C-H in methane (C) 438.0
Formed: C-C in CC(=O)CO 365.9, C-H in diazomethane (C=[N+]=[N-]) 411.5
ΔH = 815.5 - 777.4 = 38.1 kJ/mol

[N-]=[N+]=CC(=O)C[N+](=O)[O-] + chlorine (ClCl) -> O=C(Cl)C[N+](=O)[O-] + [N-]=[N+]=CCl
Broken: C-C in [N-]=[N+]=CC(=O)C[N+](=O)[O-] 381.1, Cl-Cl in chlorine (ClCl) 242.0
Formed: C-Cl in O=C(Cl)C[N+](=O)[O-] 344.5, C-Cl in [N-]=[N+]=CCl 306.9
ΔH = 623.1 - 651.4 = -28.3 kJ/mol

[N-]=[N+]=CC(=O)C[SiH3] + ammonia (N) -> [N-]=[N+]=CN + O=CC[SiH3]
Broken: C-C in [N-]=[N+]=CC(=O)C[SiH3] 367.1, N-H in ammonia (N) 448.6
Formed: C-N in [N-]=[N+]=CN 337.4, C-H in O=CC[SiH3] 371.7
ΔH = 815.7 - 709.1 = 106.6 kJ/mol

CC(C)CC(=O)Cl + methane (C) -> ethane (CC) + CCCC(=O)Cl
Broken: C-C in CC(C)CC(=O)Cl 373.2, C-H in methane (C) 438.0
Formed: C-C in ethane (CC) 376.5, C-H in CCCC(=O)Cl 416.5
ΔH = 811.2 - 793.0 = 18.2 kJ/mol

COCC(=O)Cl + hydrogen ([H][H]) -> O=C(Cl)CO + methane (C)
Broken: O-C in COCC(=O)Cl 359.5, H-H in hydrogen ([H][H]) 435.4
Formed: O-H in O=C(Cl)CO 455.0, C-H in methane (C) 438.0
ΔH = 794.9 - 893.0 = -98.1 kJ/mol

N#CCCC(=O)Cl + ammonia (N) -> NCCC(=O)Cl + hydrogen cyanide (C#N)
Broken: C-C in N#CCCC(=O)Cl 499.0, N-H in ammonia (N) 448.6
Formed: C-N in NCCC(=O)Cl 363.7, C-H in hydrogen cyanide (C#N) 528.3
ΔH = 947.6 - 892.0 = 55.6 kJ/mol